Computed enthalpies of isomers (isolated molecules, 298.15 K)

**C4H7NO2 (±0.014 eV)**

| isomer | ΔH relative to the lowest isomer listed (eV) |
| --- | --- |
| N/C=C\CC(=O)O | 0.000 |
| COC(=O)/C=C\N | 0.116 |
| C/N=C/CC(=O)O | 0.204 |
| NC/C=C/C(=O)O | 0.227 |
| C=NCCC(=O)O | 0.298 |
| CO/C=C/C(N)=O | 0.528 |
| C=COCC(N)=O | 0.594 |
| C=NCOC(C)=O | 0.629 |
| C/N=C/C(=O)OC | 0.831 |
| C=NCC(=O)OC | 0.914 |
| O=CC/N=C/CO | 1.315 |
| CC/C=C\ON=O | 3.341 |

**C9H14N4O3S2 (±0.03 eV)**

| isomer | ΔH relative to the lowest isomer listed (eV) |
| --- | --- |
| NS(=O)(=O)[C@@]1(C(=O)Nc2cn[nH]c2)CCCSC1 | 0.000 |
| CCOc1ncnnc1S(=O)(=O)N[C@@]1(S)C[C@@H]1C | 2.408 |

**C7H19NO2Si (±0.02 eV)**

| isomer | ΔH relative to the lowest isomer listed (eV) |
| --- | --- |
| COCC[C@@](N)(O)[Si](C)(C)C | 0.000 |
| C[Si](C)(C)COCOCCN | 0.467 |

**C11H18O2 (±0.01 eV)**

| isomer | ΔH relative to the lowest isomer listed (eV) |
| --- | --- |
| C=CC[C@@H](O)/C=C/C(=O)C(C)(C)C | 0.000 |
| C=CC[C@@H](O)/C=C\C(=O)C(C)(C)C | 0.045 |

**C3H6N6O2S (±0.02 eV)**

| isomer | ΔH relative to the lowest isomer listed (eV) |
| --- | --- |
| Nc1nnn(/C=C/S(N)(=O)=O)n1 | 0.000 |
| NNc1nncc(S(N)(=O)=O)n1 | 0.423 |

**C6H4FNO (±0.018 eV)**

| isomer | ΔH relative to the lowest isomer listed (eV) |
| --- | --- |
| O=Cc1ncccc1F | 0.000 |
| C=C/C=C(\C#N)C(=O)F | 0.286 |

**C5H6O2 (±0.007 eV)**

| isomer | ΔH relative to the lowest isomer listed (eV) |
| --- | --- |
| C=C(C=O)/C=C\O | 0.000 |
| C=C(C=O)/C=C/O | 0.188 |

**C8H11ClN4O2S (±0.011 eV)**

| isomer | ΔH relative to the lowest isomer listed (eV) |
| --- | --- |
| CO[C@@]1(C(=O)c2nnc(S)[nH]2)C[C@@]1(Cl)CN | 0.000 |
| CO[C@@]1(C(=O)c2nnc(S)[nH]2)C[C@]1(Cl)CN | 0.144 |